Bond dissociation enthalpy by substituent, computed (gas phase, 298.15 K, from a machine-learned potential, ±3 kJ/mol):

substituent: molecule | product | bond dissociation enthalpy (kJ/mol)
4-aminophenyl: C=CCCC(CO)c1ccc(N)cc1 | C=CCC[C](CO)c1ccc(N)cc1 + [H] | 371
methyl: C=CCCC(C)CO | C=CCC[C](C)CO + [H] | 407
methylsulfonyl: C=CCCC(CO)S(C)(=O)=O | C=CCC[C](CO)S(C)(=O)=O + [H] | 410
vinyl: C=CCCC(C=C)CO | C=CCC[C](C=C)CO + [H] | 354
H: C=CCCCCO | C=CCC[CH]CO + [H] | 416
ethyl: C=CCCC(CC)CO | C=CCC[C](CC)CO + [H] | 406

chloro: O=C(CCc1ccccc1)Nc1cccc(Cl)c1 | O=C(CCc1ccccc1)Nc1[c]ccc(Cl)c1 + [H] | 478
H: O=C(CCc1ccccc1)Nc1ccccc1 | O=C(CCc1ccccc1)Nc1[c]cccc1 + [H] | 474
methyl: Cc1cccc(NC(=O)CCc2ccccc2)c1 | Cc1cc[c]c(NC(=O)CCc2ccccc2)c1 + [H] | 476
mercapto: O=C(CCc1ccccc1)Nc1cccc(S)c1 | O=C(CCc1ccccc1)Nc1[c]ccc(S)c1 + [H] | 478
amino: Nc1cccc(NC(=O)CCc2ccccc2)c1 | Nc1cc[c]c(NC(=O)CCc2ccccc2)c1 + [H] | 479
hydroxy: O=C(CCc1ccccc1)Nc1cccc(O)c1 | O=C(CCc1ccccc1)Nc1[c]ccc(O)c1 + [H] | 479
fluoro: O=C(CCc1ccccc1)Nc1cccc(F)c1 | O=C(CCc1ccccc1)Nc1[c]ccc(F)c1 + [H] | 478
bromo: O=C(CCc1ccccc1)Nc1cccc(Br)c1 | O=C(CCc1ccccc1)Nc1[c]ccc(Br)c1 + [H] | 478